Calculated conformers (gas phase, atoms numbered as in the SMILES, hydrogens last, machine-learned potential, ±0.1 kcal/mol)

O=C(O)CCCO:

| conformer | shape | relative energy (kcal/mol) |
| --- | --- | --- |
| 1 | O1-C2-O3-H8 1°; O1-C2-C4-C5 -10°; C2-C4-C5-C6 -81°; C4-C5-C6-O7 51°; C5-C6-O7-H15 43°; hydrogen bond O7-H···O1 2.20 Å | 0.00 |
| 2 | O1-C2-O3-H8 0°; O1-C2-C4-C5 -80°; C2-C4-C5-C6 50°; C4-C5-C6-O7 49°; C5-C6-O7-H15 -80°; hydrogen bond O7-H···O1 2.16 Å | 0.20 |
| 3 | O1-C2-O3-H8 -1°; O1-C2-C4-C5 -8°; C2-C4-C5-C6 -71°; C4-C5-C6-O7 -61°; C5-C6-O7-H15 175° | 0.51 |
| 4 | O1-C2-O3-H8 1°; O1-C2-C4-C5 -66°; C2-C4-C5-C6 69°; C4-C5-C6-O7 -78°; C5-C6-O7-H15 65°; hydrogen bond O7-H···O1 1.93 Å | 0.93 |
| 5 | O1-C2-O3-H8 0°; O1-C2-C4-C5 -2°; C2-C4-C5-C6 178°; C4-C5-C6-O7 60°; C5-C6-O7-H15 177° | 1.04 |

O=Cc1ccc2cccc(O)c2c1:

| conformer | shape | relative energy (kcal/mol) |
| --- | --- | --- |
| 1 | O1-C2-C3-C4 0°; C9-C10-O11-H20 1° | 0.00 |
| 2 | O1-C2-C3-C4 180°; C9-C10-O11-H20 0° | 1.30 |
| 3 | O1-C2-C3-C4 0°; C9-C10-O11-H20 -180° | 1.86 |

COCNC(=O)NCCN:

| conformer | shape | relative energy (kcal/mol) |
| --- | --- | --- |
| 1 | C1-O2-C3-N4 70°; O2-C3-N4-C5 -94°; C3-N4-C5-O6 -11°; N4-C5-N7-C8 168°; C5-N7-C8-C9 177° | 0.00 |
| 2 | C1-O2-C3-N4 66°; O2-C3-N4-C5 75°; C3-N4-C5-O6 162°; N4-C5-N7-C8 -172°; C5-N7-C8-C9 -175°; hydrogen bond N7-H···O2 2.25 Å | 0.43 |
| 3 | C1-O2-C3-N4 -66°; O2-C3-N4-C5 -73°; C3-N4-C5-O6 -160°; N4-C5-N7-C8 175°; C5-N7-C8-C9 102°; hydrogen bond N7-H···O2 2.15 Å | 0.94 |
| 4 | C1-O2-C3-N4 178°; O2-C3-N4-C5 -64°; C3-N4-C5-O6 176°; N4-C5-N7-C8 170°; C5-N7-C8-C9 -75°; hydrogen bond N7-H···O2 2.24 Å | 1.84 |
| 5 | C1-O2-C3-N4 178°; O2-C3-N4-C5 -69°; C3-N4-C5-O6 -173°; N4-C5-N7-C8 176°; C5-N7-C8-C9 86°; hydrogen bond N7-H···O2 2.20 Å | 2.53 |

C[C@H](Cl)CCC=O:

| conformer | shape | relative energy (kcal/mol) |
| --- | --- | --- |
| 1 | C1-C2-C4-C5 -176°; C2-C4-C5-C6 69°; C4-C5-C6-O7 3° | 0.00 |
| 2 | C1-C2-C4-C5 -178°; C2-C4-C5-C6 174°; C4-C5-C6-O7 -2° | 0.73 |
| 3 | C1-C2-C4-C5 60°; C2-C4-C5-C6 180°; C4-C5-C6-O7 2° | 1.47 |
| 4 | C1-C2-C4-C5 57°; C2-C4-C5-C6 -90°; C4-C5-C6-O7 -6° | 1.48 |
| 5 | C1-C2-C4-C5 -59°; C2-C4-C5-C6 -65°; C4-C5-C6-O7 -2° | 1.94 |

O=C(O)[C@]12CCCC[C@H]1NCC[C@H]2F:

| conformer | shape | relative energy (kcal/mol) |
| --- | --- | --- |
| 1 | O1-C2-O3-H15 -1°; O1-C2-C4-C5 -7°; C2 on C4 axial; C13 on C4 equatorial; N10 on C9 axial; C2 on C4 equatorial; C5 on C4 axial; C8 on C9 equatorial; F14 on C13 equatorial | 0.00 |
| 2 | O1-C2-O3-H15 1°; O1-C2-C4-C5 164°; C2 on C4 axial; C13 on C4 equatorial; N10 on C9 axial; C2 on C4 equatorial; C5 on C4 axial; C8 on C9 equatorial; F14 on C13 equatorial | 0.18 |
| 3 | O1-C2-O3-H15 -176°; O1-C2-C4-C5 -30°; hydrogen bond O3-H···N10 1.76 Å | 3.72 |
| 4 | O1-C2-O3-H15 -1°; O1-C2-C4-C5 3° | 5.24 |
| 5 | O1-C2-O3-H15 -1°; O1-C2-C4-C5 -109° | 5.76 |

O=C(O)[C@]12CCCC[C@@H]1NCC[C@@H]2F:

| conformer | shape | relative energy (kcal/mol) |
| --- | --- | --- |
| 1 | O1-C2-O3-H15 177°; O1-C2-C4-C5 -26°; C2 on C4 axial; C13 on C4 equatorial; N10 on C9 equatorial; C2 on C4 axial; C5 on C4 equatorial; C8 on C9 equatorial; F14 on C13 equatorial; hydrogen bond O3-H···N10 1.74 Å | 0.00 |
| 2 | O1-C2-O3-H15 2°; O1-C2-C4-C5 151°; C2 on C4 axial; C13 on C4 equatorial; N10 on C9 equatorial; C2 on C4 axial; C5 on C4 equatorial; C8 on C9 equatorial; F14 on C13 equatorial; hydrogen bond N10-H···O1 2.21 Å | 1.79 |
| 3 | O1-C2-O3-H15 0°; O1-C2-C4-C5 -17°; C2 on C4 axial; C13 on C4 equatorial; N10 on C9 equatorial; C2 on C4 axial; C5 on C4 equatorial; C8 on C9 equatorial; F14 on C13 equatorial | 3.46 |
| 4 | O1-C2-O3-H15 -180°; O1-C2-C4-C5 92°; C2 on C4 axial; C13 on C4 equatorial; N10 on C9 equatorial; C2 on C4 axial; C5 on C4 equatorial; C8 on C9 equatorial; F14 on C13 equatorial | 5.86 |
| 5 | O1-C2-O3-H15 -2°; O1-C2-C4-C5 -115°; C2 on C4 axial; C13 on C4 equatorial; N10 on C9 equatorial; C2 on C4 axial; C5 on C4 equatorial; C8 on C9 equatorial; F14 on C13 equatorial | 6.24 |